Bond dissociation enthalpies (calculated, isolated molecules, 298.15 K, ±2 kJ/mol)

CC(C)(C)C1CCCC1C1CC1

bond	radicals formed	bond dissociation enthalpy (kJ/mol)
C-H	CC(C)(C)C1CCCC1C1[CH]C1 + [H] (hydrogen atom)	454
C-H	CC(C)(C)C1CCCC1[C]1CC1 + [H] (hydrogen atom)	443
C-H	[CH2]C(C)(C)C1CCCC1C1CC1 + [H] (hydrogen atom)	425
C-H	CC(C)(C)C1CC[CH]C1C1CC1 + [H] (hydrogen atom)	411
C-H	CC(C)(C)C1C[CH]CC1C1CC1 + [H] (hydrogen atom)	409
C-H	CC(C)(C)C1[CH]CCC1C1CC1 + [H] (hydrogen atom)	402
C-H	CC(C)(C)[C]1CCCC1C1CC1 + [H] (hydrogen atom)	400
C-C	CC(C)(C)C1[CH]CCC1 + [CH]1CC1	396
C-H	CC(C)(C)C1CCC[C]1C1CC1 + [H] (hydrogen atom)	392
C-C	[CH3] (methyl radical) + C[C](C)C1CCCC1C1CC1	357
C-C	C[C](C)C (tert-butyl radical) + [CH]1CCCC1C1CC1	342

CC(C)(C)C1CCCC1CN

bond	radicals formed	bond dissociation enthalpy (kJ/mol)
C-H	[CH2]C(C)(C)C1CCCC1CN + [H] (hydrogen atom)	425
N-H	CC(C)(C)C1CCCC1C[NH] + [H] (hydrogen atom)	418
C-H	CC(C)(C)C1CC[CH]C1CN + [H] (hydrogen atom)	412
C-H	CC(C)(C)C1C[CH]CC1CN + [H] (hydrogen atom)	411
C-H	CC(C)(C)C1[CH]CCC1CN + [H] (hydrogen atom)	405
C-H	CC(C)(C)C1CCC[C]1CN + [H] (hydrogen atom)	403
C-H	CC(C)(C)[C]1CCCC1CN + [H] (hydrogen atom)	399
C-H	CC(C)(C)C1CCCC1[CH]N + [H] (hydrogen atom)	387
C-C	[CH3] (methyl radical) + C[C](C)C1CCCC1CN	361
C-N	[CH2]C1CCCC1C(C)(C)C + [NH2] (amino radical)	359
C-C	C[C](C)C (tert-butyl radical) + NCC1[CH]CCC1	345
C-C	CC(C)(C)C1[CH]CCC1 + [CH2]N	329

CC(C)(C)C1CCCC1Cl

bond	radicals formed	bond dissociation enthalpy (kJ/mol)
C-H	[CH2]C(C)(C)C1CCCC1Cl + [H] (hydrogen atom)	429
C-H	CC(C)(C)C1C[CH]CC1Cl + [H] (hydrogen atom)	411
C-H	CC(C)(C)C1[CH]CCC1Cl + [H] (hydrogen atom)	407
C-H	CC(C)(C)C1CC[CH]C1Cl + [H] (hydrogen atom)	406
C-H	CC(C)(C)C1CCC[C]1Cl + [H] (hydrogen atom)	399
C-H	CC(C)(C)[C]1CCCC1Cl + [H] (hydrogen atom)	384
C-C	[CH3] (methyl radical) + C[C](C)C1CCCC1Cl	361
C-Cl	CC(C)(C)C1[CH]CCC1 + [Cl] (chlorine atom)	346
C-C	C[C](C)C (tert-butyl radical) + ClC1[CH]CCC1	339